Computed reaction thermochemistry (gas phase, 298.15 K, ±0.7 kcal/mol):

reaction	type	heat of reaction (kcal/mol)	ΔG (kcal/mol)
CCc1nccc(C=O)n1 + ClCl -> CCc1nc(Cl)cc(C=O)n1 + Cl	chlorination of the aromatic ring	-30.4	-29.9
CCc1nccc(C=O)n1 + ClCl -> CC(Cl)c1nccc(C=O)n1 + Cl	chlorination of a saturated carbon	-28.3	-27.4
CCc1nccc(C=O)n1 + C -> CC + Cc1nccc(C=O)n1	exchange of groups with methane	2.6	1.3
CCc1nccc(C=O)n1 + C#N -> CCc1nccc(C(O)C#N)n1	addition of hydrogen cyanide to the carbonyl group	-13.1	-1.8